**Heats of reaction, calculated (gas phase, 298.15 K, machine-learned potential, ±3 kJ/mol)**

reaction	type	heat of reaction (kJ/mol)	Gibbs energy of reaction (kJ/mol)
CC(C)(C)C(N)(Cl)C(=O)OCC(N)=O + hydrogen chloride, Cl -> CC(C)(C)C(N)C(=O)OCC(N)=O + chlorine, ClCl	reverse of the chlorination of a saturated carbon	133	129
O=C(NCF)c1ccc(Cl)c([N+](=O)[O-])c1 + hydrogen chloride, Cl -> O=C(NCF)c1cccc([N+](=O)[O-])c1 + chlorine, ClCl	reverse of the chlorination of the aromatic ring	83	79
N#CC(Cl)(OC(=O)c1nnon1)S(N)(=O)=O + hydrogen chloride, Cl -> N#CC(OC(=O)c1nnon1)S(N)(=O)=O + chlorine, ClCl	reverse of the chlorination of a saturated carbon	79	79
N#Cc1ccc(PCBr)c(Cl)c1 + hydrogen chloride, Cl -> N#Cc1ccc(PCBr)cc1 + chlorine, ClCl	reverse of the chlorination of the aromatic ring	115	112